# Isomers, computed (gas phase, 298.15 K, ±0.02 eV)

## C9H11FS

| isomer | enthalpy above the lowest of these (eV) |
| --- | --- |
| C#C[C@]12CCSC[C@@]1(F)CC2 | 2.366 |
| C#C[C@H]1[C@H]2CCC[C@H]2S[C@H]1F | 1.716 |
| FCc1ccc(C2CCC2)s1 | 1.198 |
| FCSCCc1ccccc1 | 0.298 |
| CSCc1cccc(CF)c1 | 0.269 |
| CSc1cccc(CCF)c1 | 0.209 |
| CSCCc1cccc(F)c1 | 0.191 |
| Cc1ccc(CSCF)cc1 | 0.181 |
| CCSCc1ccc(F)cc1 | 0.162 |
| CSCc1c(C)cccc1F | 0.060 |
| Cc1ccc([C@H](F)CS)cc1 | 0.000 |

## C7H10N4O

| isomer | enthalpy above the lowest of these (eV) |
| --- | --- |
| CC(=O)NC[C@](N)(C#N)CC#N | 0.636 |
| CC(=O)N[C@](N)(C#N)CCC#N | 0.597 |
| CN(C)c1ccnc(C(N)=O)n1 | 0.177 |
| CN(C)c1nccc(C(N)=O)n1 | 0.000 |